Calculated acidities of CC(=O)NCOC(=O)C(O)C=O (isolated molecules, 298.15 K, from a machine-learned potential, ±0.02 eV)

ion formed: atom; deprotonation enthalpy (eV)
CC(=O)NCOC(=O)[C-](O)C=O: C; 14.260
CC(=O)NCOC(=O)C([O-])C=O: O; 14.881
CC(=O)[N-]COC(=O)C(O)C=O: N; 14.967
[CH2-]C(=O)NCOC(=O)C(O)C=O: C; 15.772